Bond dissociation enthalpies, computed (gas phase, 298.15 K, ±1.7 kJ/mol):

COC=N

| bond | radicals formed | bond dissociation enthalpy (kJ/mol) |
| --- | --- | --- |
| C-O | methyl radical, [CH3] + N=C[O] | 335 |
| C-O | methoxy radical, C[O] + [CH]=N | 413 |
| N-H | COC=[N] + hydrogen atom, [H] | 415 |
| C-H | [CH2]OC=N + hydrogen atom, [H] | 415 |
| C-H | CO[C]=N + hydrogen atom, [H] | 425 |

COCC=N

| bond | radicals formed | bond dissociation enthalpy (kJ/mol) |
| --- | --- | --- |
| C-O | methoxy radical, C[O] + [CH2]C=N | 312 |
| C-H | CO[CH]C=N + hydrogen atom, [H] | 349 |
| C-O | methyl radical, [CH3] + N=CC[O] | 353 |
| C-C | [CH2]OC + [CH]=N | 357 |
| N-H | COCC=[N] + hydrogen atom, [H] | 380 |
| C-H | COC[C]=N + hydrogen atom, [H] | 405 |
| C-H | [CH2]OCC=N + hydrogen atom, [H] | 406 |

CP(C)C=N

| bond | radicals formed | bond dissociation enthalpy (kJ/mol) |
| --- | --- | --- |
| C-P | C[P]C + [CH]=N | 292 |
| C-P | methyl radical, [CH3] + C[P]C=N | 299 |
| N-H | CP(C)C=[N] + hydrogen atom, [H] | 358 |
| C-H | CP(C)[C]=N + hydrogen atom, [H] | 379 |
| C-H | [CH2]P(C)C=N + hydrogen atom, [H] | 412 |

CS(=O)(=O)C=N

| bond | radicals formed | bond dissociation enthalpy (kJ/mol) |
| --- | --- | --- |
| C-S | C[S](=O)=O + [CH]=N | 271 |
| C-S | methyl radical, [CH3] + N=C[S](=O)=O | 293 |
| N-H | CS(=O)(=O)C=[N] + hydrogen atom, [H] | 378 |
| C-H | CS(=O)(=O)[C]=N + hydrogen atom, [H] | 405 |
| C-H | [CH2]S(=O)(=O)C=N + hydrogen atom, [H] | 436 |